Bonds broken and formed (computed, isolated molecules, 298.15 K, bond dissociation enthalpies in kJ/mol, machine-learned potential, ±2 kJ/mol)

C#CCCC(=O)NC + C → CC#CCCC(=O)NC + [H][H]
Broken: C-H in C#CCCC(=O)NC 556.5, C-H in C 438.0
Formed: C-C in CC#CCCC(=O)NC 522.9, H-H in [H][H] 435.4
ΔH = 994.5 - 958.3 = 36.2 kJ/mol